## Calculated bonds broken and formed (gas phase, 298.15 K, bond dissociation enthalpies in kcal/mol, ±0.5 kcal/mol)

CC(C)COC(=O)CO[N+](=O)[O-] + [H][H] → O=[NH+][O-] + CC(C)COC(=O)CO
Broken: N-O in CC(C)COC(=O)CO[N+](=O)[O-] 42.3, H-H in [H][H] 104.1
Formed: N-H in O=[NH+][O-] 70.4, O-H in CC(C)COC(=O)CO 109.6
ΔH = 146.4 - 180.0 = -33.6 kcal/mol

CC(C)COC(=O)CS + Cl → CCl + CCCOC(=O)CS
Broken: C-C in CC(C)COC(=O)CS 89.1, Cl-H in Cl 103.0
Formed: C-Cl in CCl 83.6, C-H in CCCOC(=O)CS 99.2
ΔH = 192.1 - 182.8 = 9.3 kcal/mol